Effects of one substituent (computed, gas phase, 298.15 K, machine-learned potential, ±2 kJ/mol)

**Bond dissociation enthalpy**

substituent: molecule; product; bond dissociation enthalpy (kJ/mol)
chloro: CC(C)C(O)C(=O)OCCl; CC(C)[C](O)C(=O)OCCl + [H]; 345
nitro: CC(C)C(O)C(=O)OC[N+](=O)[O-]; CC(C)[C](O)C(=O)OC[N+](=O)[O-] + [H]; 345
hydroxymethyl: CC(C)C(O)C(=O)OCCO; CC(C)[C](O)C(=O)OCCO + [H]; 345
acetoxy: CC(=O)OCOC(=O)C(O)C(C)C; CC(=O)OCOC(=O)[C](O)C(C)C + [H]; 346
fluoro: CC(C)C(O)C(=O)OCF; CC(C)[C](O)C(=O)OCF + [H]; 347
bromo: CC(C)C(O)C(=O)OCBr; CC(C)[C](O)C(=O)OCBr + [H]; 347
trifluoromethyl: CC(C)C(O)C(=O)OCC(F)(F)F; CC(C)[C](O)C(=O)OCC(F)(F)F + [H]; 347
cyano: CC(C)C(O)C(=O)OCC#N; CC(C)[C](O)C(=O)OCC#N + [H]; 347
carbamoyl: CC(C)C(O)C(=O)OCC(N)=O; CC(C)[C](O)C(=O)OCC(N)=O + [H]; 349
mercapto: CC(C)C(O)C(=O)OCS; CC(C)[C](O)C(=O)OCS + [H]; 349
formyl: CC(C)C(O)C(=O)OCC=O; CC(C)[C](O)C(=O)OCC=O + [H]; 349
ethynyl: C#CCOC(=O)C(O)C(C)C; C#CCOC(=O)[C](O)C(C)C + [H]; 349
methylthio: CSCOC(=O)C(O)C(C)C; CSCOC(=O)[C](O)C(C)C + [H]; 349
acetyl: CC(=O)COC(=O)C(O)C(C)C; CC(=O)COC(=O)[C](O)C(C)C + [H]; 350
H: COC(=O)C(O)C(C)C; COC(=O)[C](O)C(C)C + [H]; 350
methoxycarbonyl: COC(=O)COC(=O)C(O)C(C)C; COC(=O)COC(=O)[C](O)C(C)C + [H]; 350
methyl: CCOC(=O)C(O)C(C)C; CCOC(=O)[C](O)C(C)C + [H]; 350
methoxy: COCOC(=O)C(O)C(C)C; COCOC(=O)[C](O)C(C)C + [H]; 351
aminomethyl: CC(C)C(O)C(=O)OCCN; CC(C)[C](O)C(=O)OCCN + [H]; 351
vinyl: C=CCOC(=O)C(O)C(C)C; C=CCOC(=O)[C](O)C(C)C + [H]; 351
ethyl: CCCOC(=O)C(O)C(C)C; CCCOC(=O)[C](O)C(C)C + [H]; 351
methylsulfonyl: CC(C)C(O)C(=O)OCS(C)(=O)=O; CC(C)[C](O)C(=O)OCS(C)(=O)=O + [H]; 351
tert-butyl: CC(C)C(O)C(=O)OCC(C)(C)C; CC(C)[C](O)C(=O)OCC(C)(C)C + [H]; 352
isopropyl: CC(C)COC(=O)C(O)C(C)C; CC(C)COC(=O)[C](O)C(C)C + [H]; 352
dimethylamino: CC(C)C(O)C(=O)OCN(C)C; CC(C)[C](O)C(=O)OCN(C)C + [H]; 352
cyclopropyl: CC(C)C(O)C(=O)OCC1CC1; CC(C)[C](O)C(=O)OCC1CC1 + [H]; 352
carboxy: CC(C)C(O)C(=O)OCC(=O)O; CC(C)[C](O)C(=O)OCC(=O)O + [H]; 353
hydroxy: CC(C)C(O)C(=O)OCO; CC(C)[C](O)C(=O)OCO + [H]; 353
phenyl: CC(C)C(O)C(=O)OCc1ccccc1; CC(C)[C](O)C(=O)OCc1ccccc1 + [H]; 355
amino: CC(C)C(O)C(=O)OCN; CC(C)[C](O)C(=O)OCN + [H]; 356
acetamido: CC(=O)NCOC(=O)C(O)C(C)C; CC(=O)NCOC(=O)[C](O)C(C)C + [H]; 358
benzyl: CC(C)C(O)C(=O)OCCc1ccccc1; CC(C)[C](O)C(=O)OCCc1ccccc1 + [H]; 361

**Deprotonation enthalpy**

substituent: molecule; product; deprotonation enthalpy (kJ/mol)
methylsulfonyl: COCCC(=O)OC(C)CS(C)(=O)=O; COC[CH-]C(=O)OC(C)CS(C)(=O)=O; 1481
2-hydroxyethyl: COCCC(=O)OC(C)CCCO; COC[CH-]C(=O)OC(C)CCCO; 1493
difluoromethyl: COCCC(=O)OC(C)CC(F)F; COC[CH-]C(=O)OC(C)CC(F)F; 1495
phenyl: COCCC(=O)OC(C)Cc1ccccc1; COC[CH-]C(=O)OC(C)Cc1ccccc1; 1507
propynyl: CC#CCC(C)OC(=O)CCOC; CC#CCC(C)OC(=O)[CH-]COC; 1512
methoxycarbonyl: COCCC(=O)OC(C)CC(=O)OC; COC[CH-]C(=O)OC(C)CC(=O)OC; 1512
chloromethyl: COCCC(=O)OC(C)CCCl; COC[CH-]C(=O)OC(C)CCCl; 1513
H: COCCC(=O)OC(C)C; COC[CH-]C(=O)OC(C)C; 1534

4-(trifluoromethyl)phenyl: COCCC(C(=O)O)c1ccc(C(F)(F)F)cc1; COCC[C-](C(=O)O)c1ccc(C(F)(F)F)cc1; 1431
dihydroxyboryl: COCCC(B(O)O)C(=O)O; COCC[C-](B(O)O)C(=O)O; 1436
trifluoromethyl: COCCC(C(=O)O)C(F)(F)F; COCC[C-](C(=O)O)C(F)(F)F; 1463
hydroxymethyl: COCCC(CO)C(=O)O; COCC[C-](CO)C(=O)O; 1501
2-hydroxyethyl: COCCC(CCO)C(=O)O; COCC[C-](CCO)C(=O)O; 1502
H: COCCCC(=O)O; COCC[CH-]C(=O)O; 1534